Bond dissociation enthalpies (calculated, gas phase, 298.15 K, ±2 kJ/mol)

**C=COCC(=C)c1ccc(N)cc1**

{"bond": "C-C", "radicals_formed": "C=[C]COC=C + Nc1cc[c]cc1", "bond_dissociation_enthalpy_kj_per_mol": 482.8}
{"bond": "C-H", "radicals_formed": "C=COCC(=C)c1c[c]c(N)cc1 + hydrogen atom, [H]", "bond_dissociation_enthalpy_kj_per_mol": 473.1}
{"bond": "C-H", "radicals_formed": "[CH]=COCC(=C)c1ccc(N)cc1 + hydrogen atom, [H]", "bond_dissociation_enthalpy_kj_per_mol": 472.2}
{"bond": "C-H", "radicals_formed": "[CH]=C(COC=C)c1ccc(N)cc1 + hydrogen atom, [H]", "bond_dissociation_enthalpy_kj_per_mol": 467.8}
{"bond": "C-H", "radicals_formed": "C=COCC(=C)c1[c]cc(N)cc1 + hydrogen atom, [H]", "bond_dissociation_enthalpy_kj_per_mol": 466.8}
{"bond": "C-H", "radicals_formed": "C=[C]OCC(=C)c1ccc(N)cc1 + hydrogen atom, [H]", "bond_dissociation_enthalpy_kj_per_mol": 458.2}
{"bond": "C-N", "radicals_formed": "C=COCC(=C)c1cc[c]cc1 + amino radical, [NH2]", "bond_dissociation_enthalpy_kj_per_mol": 437.3}
{"bond": "C-O", "radicals_formed": "vinyl radical, [CH]=C + C=C(C[O])c1ccc(N)cc1", "bond_dissociation_enthalpy_kj_per_mol": 421.6}
{"bond": "C-C", "radicals_formed": "[CH2]OC=C + C=[C]c1ccc(N)cc1", "bond_dissociation_enthalpy_kj_per_mol": 379.4}
{"bond": "N-H", "radicals_formed": "C=COCC(=C)c1ccc([NH])cc1 + hydrogen atom, [H]", "bond_dissociation_enthalpy_kj_per_mol": 374.0}
{"bond": "C-H", "radicals_formed": "C=CO[CH]C(=C)c1ccc(N)cc1 + hydrogen atom, [H]", "bond_dissociation_enthalpy_kj_per_mol": 349.9}
{"bond": "C-O", "radicals_formed": "C=C[O] + [CH2]C(=C)c1ccc(N)cc1", "bond_dissociation_enthalpy_kj_per_mol": 214.9}

**C=COCC(=C)c1ccc(OC)cc1**

{"bond": "C-C", "radicals_formed": "C=[C]COC=C + COc1cc[c]cc1", "bond_dissociation_enthalpy_kj_per_mol": 482.6}
{"bond": "C-H", "radicals_formed": "[CH]=COCC(=C)c1ccc(OC)cc1 + hydrogen atom, [H]", "bond_dissociation_enthalpy_kj_per_mol": 472.3}
{"bond": "C-H", "radicals_formed": "C=COCC(=C)c1c[c]c(OC)cc1 + hydrogen atom, [H]", "bond_dissociation_enthalpy_kj_per_mol": 470.7}
{"bond": "C-H", "radicals_formed": "[CH]=C(COC=C)c1ccc(OC)cc1 + hydrogen atom, [H]", "bond_dissociation_enthalpy_kj_per_mol": 467.9}
{"bond": "C-H", "radicals_formed": "C=COCC(=C)c1[c]cc(OC)cc1 + hydrogen atom, [H]", "bond_dissociation_enthalpy_kj_per_mol": 467.0}
{"bond": "C-H", "radicals_formed": "C=[C]OCC(=C)c1ccc(OC)cc1 + hydrogen atom, [H]", "bond_dissociation_enthalpy_kj_per_mol": 460.7}
{"bond": "C-O", "radicals_formed": "C=COCC(=C)c1cc[c]cc1 + methoxy radical, C[O]", "bond_dissociation_enthalpy_kj_per_mol": 427.4}
{"bond": "C-O", "radicals_formed": "vinyl radical, [CH]=C + C=C(C[O])c1ccc(OC)cc1", "bond_dissociation_enthalpy_kj_per_mol": 424.1}
{"bond": "C-H", "radicals_formed": "[CH2]Oc1ccc(C(=C)COC=C)cc1 + hydrogen atom, [H]", "bond_dissociation_enthalpy_kj_per_mol": 408.2}
{"bond": "C-C", "radicals_formed": "[CH2]OC=C + C=[C]c1ccc(OC)cc1", "bond_dissociation_enthalpy_kj_per_mol": 381.3}
{"bond": "C-H", "radicals_formed": "C=CO[CH]C(=C)c1ccc(OC)cc1 + hydrogen atom, [H]", "bond_dissociation_enthalpy_kj_per_mol": 349.8}
{"bond": "C-O", "radicals_formed": "C=COCC(=C)c1ccc([O])cc1 + methyl radical, [CH3]", "bond_dissociation_enthalpy_kj_per_mol": 261.6}
{"bond": "C-O", "radicals_formed": "C=C[O] + [CH2]C(=C)c1ccc(OC)cc1", "bond_dissociation_enthalpy_kj_per_mol": 214.9}

**C=COCC(=C)c1ccc([N+](=O)[O-])cc1**

{"bond": "C-H", "radicals_formed": "C=COCC(=C)c1c[c]c([N+](=O)[O-])cc1 + hydrogen atom, [H]", "bond_dissociation_enthalpy_kj_per_mol": 483.3}
{"bond": "C-C", "radicals_formed": "C=[C]COC=C + O=[N+]([O-])c1cc[c]cc1", "bond_dissociation_enthalpy_kj_per_mol": 481.7}
{"bond": "C-H", "radicals_formed": "C=COCC(=C)c1[c]cc([N+](=O)[O-])cc1 + hydrogen atom, [H]", "bond_dissociation_enthalpy_kj_per_mol": 472.8}
{"bond": "C-H", "radicals_formed": "[CH]=COCC(=C)c1ccc([N+](=O)[O-])cc1 + hydrogen atom, [H]", "bond_dissociation_enthalpy_kj_per_mol": 471.7}
{"bond": "C-H", "radicals_formed": "[CH]=C(COC=C)c1ccc([N+](=O)[O-])cc1 + hydrogen atom, [H]", "bond_dissociation_enthalpy_kj_per_mol": 468.8}
{"bond": "C-H", "radicals_formed": "C=[C]OCC(=C)c1ccc([N+](=O)[O-])cc1 + hydrogen atom, [H]", "bond_dissociation_enthalpy_kj_per_mol": 460.5}
{"bond": "C-O", "radicals_formed": "vinyl radical, [CH]=C + C=C(C[O])c1ccc([N+](=O)[O-])cc1", "bond_dissociation_enthalpy_kj_per_mol": 424.3}
{"bond": "C-C", "radicals_formed": "[CH2]OC=C + C=[C]c1ccc([N+](=O)[O-])cc1", "bond_dissociation_enthalpy_kj_per_mol": 375.3}
{"bond": "C-H", "radicals_formed": "C=CO[CH]C(=C)c1ccc([N+](=O)[O-])cc1 + hydrogen atom, [H]", "bond_dissociation_enthalpy_kj_per_mol": 349.1}
{"bond": "C-N", "radicals_formed": "C=COCC(=C)c1cc[c]cc1 + O=[N+][O-]", "bond_dissociation_enthalpy_kj_per_mol": 310.2}
{"bond": "C-O", "radicals_formed": "C=C[O] + [CH2]C(=C)c1ccc([N+](=O)[O-])cc1", "bond_dissociation_enthalpy_kj_per_mol": 214.7}

**C=COCC(=C)c1cccs1**

{"bond": "C-C", "radicals_formed": "C=[C]COC=C + [c]1cccs1", "bond_dissociation_enthalpy_kj_per_mol": 502.4}
{"bond": "C-H", "radicals_formed": "C=COCC(=C)c1cc[c]s1 + hydrogen atom, [H]", "bond_dissociation_enthalpy_kj_per_mol": 491.5}
{"bond": "C-H", "radicals_formed": "C=COCC(=C)c1[c]ccs1 + hydrogen atom, [H]", "bond_dissociation_enthalpy_kj_per_mol": 483.2}
{"bond": "C-H", "radicals_formed": "C=COCC(=C)c1c[c]cs1 + hydrogen atom, [H]", "bond_dissociation_enthalpy_kj_per_mol": 483.0}
{"bond": "C-H", "radicals_formed": "[CH]=COCC(=C)c1cccs1 + hydrogen atom, [H]", "bond_dissociation_enthalpy_kj_per_mol": 472.8}
{"bond": "C-H", "radicals_formed": "[CH]=C(COC=C)c1cccs1 + hydrogen atom, [H]", "bond_dissociation_enthalpy_kj_per_mol": 471.6}
{"bond": "C-H", "radicals_formed": "C=[C]OCC(=C)c1cccs1 + hydrogen atom, [H]", "bond_dissociation_enthalpy_kj_per_mol": 454.0}
{"bond": "C-O", "radicals_formed": "vinyl radical, [CH]=C + C=C(C[O])c1cccs1", "bond_dissociation_enthalpy_kj_per_mol": 418.1}
{"bond": "C-C", "radicals_formed": "[CH2]OC=C + C=[C]c1cccs1", "bond_dissociation_enthalpy_kj_per_mol": 374.1}
{"bond": "C-H", "radicals_formed": "C=CO[CH]C(=C)c1cccs1 + hydrogen atom, [H]", "bond_dissociation_enthalpy_kj_per_mol": 352.0}
{"bond": "C-O", "radicals_formed": "C=C[O] + [CH2]C(=C)c1cccs1", "bond_dissociation_enthalpy_kj_per_mol": 216.1}